# Conformers (calculated, isolated molecules, atoms numbered as in the SMILES, hydrogens last, ±0.1 kcal/mol)

## O=C(OCC[C@H]1C[C@H](/C=N\O)S[C@H]1S)c1cccc2ccccc12

| conformer | shape | relative energy (kcal/mol) |
| --- | --- | --- |
| 1 | O1-C2-O3-C4 7°; C2-O3-C4-C5 73°; O3-C4-C5-C6 42°; C4-C5-C6-C7 57°; C7-C8-C9-N10 78° | 0.00 |
| 2 | O1-C2-O3-C4 0°; C2-O3-C4-C5 -83°; O3-C4-C5-C6 179°; C4-C5-C6-C7 175°; C7-C8-C9-N10 81° | 0.39 |
| 3 | O1-C2-O3-C4 2°; C2-O3-C4-C5 -177°; O3-C4-C5-C6 57°; C4-C5-C6-C7 60°; C7-C8-C9-N10 166° | 1.10 |
| 4 | O1-C2-O3-C4 -2°; C2-O3-C4-C5 176°; O3-C4-C5-C6 -83°; C4-C5-C6-C7 54°; C7-C8-C9-N10 86° | 1.53 |

## O=C(OCC[C@H]1CC[C@H]2CCNC[C@@H]2O1)Oc1nnn[nH]1

| conformer | shape | relative energy (kcal/mol) |
| --- | --- | --- |
| 1 | O1-C2-O3-C4 -1°; C2-O3-C4-C5 -81°; O3-C4-C5-C6 -62°; C4-C5-C6-C7 -178°; O1-C2-O16-C17 1°; C5 on C6 axial; C10 on C9 equatorial; C13 on C14 equatorial; C8 on C9 equatorial; O15 on C14 equatorial | 0.00 |
| 2 | O1-C2-O3-C4 -1°; C2-O3-C4-C5 -175°; O3-C4-C5-C6 -176°; C4-C5-C6-C7 -174°; O1-C2-O16-C17 1°; C5 on C6 axial; C10 on C9 equatorial; C13 on C14 equatorial; C8 on C9 equatorial; O15 on C14 equatorial | 0.04 |
| 3 | O1-C2-O3-C4 -15°; C2-O3-C4-C5 -65°; O3-C4-C5-C6 -41°; C4-C5-C6-C7 -46°; O1-C2-O16-C17 8°; hydrogen bond N21-H···O1 2.10 Å | 2.36 |
| 4 | O1-C2-O3-C4 179°; C2-O3-C4-C5 -178°; O3-C4-C5-C6 -176°; C4-C5-C6-C7 -174°; O1-C2-O16-C17 -1°; C5 on C6 axial; C10 on C9 equatorial; C13 on C14 equatorial; C8 on C9 equatorial; O15 on C14 equatorial; hydrogen bond N21-H···O1 2.09 Å | 2.62 |
| 5 | O1-C2-O3-C4 7°; C2-O3-C4-C5 156°; O3-C4-C5-C6 -63°; C4-C5-C6-C7 -176°; O1-C2-O16-C17 -166°; C5 on C6 axial; C10 on C9 equatorial; C13 on C14 equatorial; C8 on C9 equatorial; O15 on C14 equatorial | 3.91 |

## O=C(OCC[C@H]1CC[C@@H]2CCNC[C@H]2O1)Oc1nnn[nH]1

| conformer | shape | relative energy (kcal/mol) |
| --- | --- | --- |
| 1 | O1-C2-O3-C4 13°; C2-O3-C4-C5 100°; O3-C4-C5-C6 -71°; C4-C5-C6-C7 -61°; O1-C2-O16-C17 -6°; C5 on C6 equatorial; C10 on C9 equatorial; C13 on C14 equatorial; C8 on C9 equatorial; O15 on C14 equatorial; hydrogen bond N21-H···O1 2.08 Å | 0.00 |
| 2 | O1-C2-O3-C4 14°; C2-O3-C4-C5 103°; O3-C4-C5-C6 -71°; C4-C5-C6-C7 -56°; O1-C2-O16-C17 -166°; C5 on C6 equatorial; C10 on C9 equatorial; C13 on C14 equatorial; C8 on C9 equatorial; O15 on C14 equatorial; hydrogen bond N21-H···O15 1.93 Å | 1.25 |
| 3 | O1-C2-O3-C4 1°; C2-O3-C4-C5 176°; O3-C4-C5-C6 -64°; C4-C5-C6-C7 179°; O1-C2-O16-C17 0°; C5 on C6 equatorial; C10 on C9 equatorial; C13 on C14 equatorial; C8 on C9 equatorial; O15 on C14 equatorial | 1.57 |
| 4 | O1-C2-O3-C4 -1°; C2-O3-C4-C5 -82°; O3-C4-C5-C6 -170°; C4-C5-C6-C7 -179°; O1-C2-O16-C17 0°; C5 on C6 equatorial; C10 on C9 equatorial; C13 on C14 equatorial; C8 on C9 equatorial; O15 on C14 equatorial | 1.97 |
| 5 | O1-C2-O3-C4 1°; C2-O3-C4-C5 83°; O3-C4-C5-C6 177°; C4-C5-C6-C7 -68°; O1-C2-O16-C17 1°; C5 on C6 equatorial; C10 on C9 equatorial; C13 on C14 equatorial; C8 on C9 equatorial; O15 on C14 equatorial | 3.08 |